Conformers of NC(=O)NNc1cnnc2nccnc12, calculated (isolated molecules, atoms numbered as in the SMILES, hydrogens last, ±0.004 eV)

{"conformer": "1", "shape": "H16-N1-C2-O3 -7°; N1-C2-N4-N5 -20°; C2-N4-N5-C6 127°; N4-N5-C6-C7 -21°", "energy_above_the_lowest_ev": 0.000}
{"conformer": "2", "shape": "H16-N1-C2-O3 151°; N1-C2-N4-N5 -170°; C2-N4-N5-C6 -95°; N4-N5-C6-C7 -25°", "energy_above_the_lowest_ev": 0.013}
{"conformer": "3", "shape": "H16-N1-C2-O3 14°; N1-C2-N4-N5 -20°; C2-N4-N5-C6 96°; N4-N5-C6-C7 14°", "energy_above_the_lowest_ev": 0.016}
{"conformer": "4", "shape": "H16-N1-C2-O3 -15°; N1-C2-N4-N5 166°; C2-N4-N5-C6 -60°; N4-N5-C6-C7 143°; hydrogen bond N4-H···N14 2.25 Å", "energy_above_the_lowest_ev": 0.124}